Computed bond dissociation enthalpies (gas phase, 298.15 K, from a machine-learned potential, ±0.02 eV)

COC(=N)CCC#N:

bond: radicals formed | bond dissociation enthalpy (eV)
C-O: methyl radical ([CH3]) + N#CCCC(=N)[O] | 3.467
C-O: methoxy radical (C[O]) + N#CCC[C]=N | 4.213
C-C: CO[C]=N + [CH2]CC#N | 4.097
C-C: [CH2]C(=N)OC + [CH2]C#N | 3.305
C-C: [CH2]CC(=N)OC + [C]#N | 5.195
C-H: [CH2]OC(=N)CCC#N + hydrogen atom ([H]) | 4.318
N-H: COC(=[N])CCC#N + hydrogen atom ([H]) | 4.279
C-H: COC(=N)[CH]CC#N + hydrogen atom ([H]) | 4.054
C-H: COC(=N)C[CH]C#N + hydrogen atom ([H]) | 4.048

COC(=N)CCO:

C-O: methyl radical ([CH3]) + N=C([O])CCO | 3.412
C-O: methoxy radical (C[O]) + N=[C]CCO | 4.212
C-C: CO[C]=N + [CH2]CO | 4.164
C-C: [CH2]C(=N)OC + [CH2]O | 3.558
C-O: [CH2]CC(=N)OC + hydroxyl radical ([OH]) | 4.141
C-H: [CH2]OC(=N)CCO + hydrogen atom ([H]) | 4.296
N-H: COC(=[N])CCO + hydrogen atom ([H]) | 4.262
C-H: COC(=N)[CH]CO + hydrogen atom ([H]) | 4.111
C-H: COC(=N)C[CH]O + hydrogen atom ([H]) | 4.183
O-H: COC(=N)CC[O] + hydrogen atom ([H]) | 4.642

COC(=N)CCc1ccccc1:

C-O: methyl radical ([CH3]) + N=C([O])CCc1ccccc1 | 3.420
C-O: methoxy radical (C[O]) + N=[C]CCc1ccccc1 | 4.293
C-C: CO[C]=N + [CH2]Cc1ccccc1 | 4.129
C-C: [CH2]C(=N)OC + benzyl radical ([CH2]c1ccccc1) | 3.116
C-C: [CH2]CC(=N)OC + phenyl radical ([c]1ccccc1) | 4.466
C-H: [CH2]OC(=N)CCc1ccccc1 + hydrogen atom ([H]) | 4.296
N-H: COC(=[N])CCc1ccccc1 + hydrogen atom ([H]) | 4.269
C-H: COC(=N)[CH]Cc1ccccc1 + hydrogen atom ([H]) | 4.078
C-H: COC(=N)C[CH]c1ccccc1 + hydrogen atom ([H]) | 3.875
C-H: COC(=N)CCc1[c]cccc1 + hydrogen atom ([H]) | 4.899
C-H: COC(=N)CCc1c[c]ccc1 + hydrogen atom ([H]) | 4.879
C-H: COC(=N)CCc1cc[c]cc1 + hydrogen atom ([H]) | 4.896

COC(=N)CF:

C-O: methyl radical ([CH3]) + N=C([O])CF | 3.546
C-O: methoxy radical (C[O]) + N=[C]CF | 4.340
C-C: CO[C]=N + [CH2]F | 4.125
C-F: [CH2]C(=N)OC + fluorine atom ([F]) | 4.567
C-H: [CH2]OC(=N)CF + hydrogen atom ([H]) | 4.317
N-H: COC(=[N])CF + hydrogen atom ([H]) | 4.423
C-H: COC(=N)[CH]F + hydrogen atom ([H]) | 4.076

COC(=N)CN:

C-O: methyl radical ([CH3]) + N=C([O])CN | 3.418
C-O: methoxy radical (C[O]) + N=[C]CN | 4.275
C-C: CO[C]=N + [CH2]N | 3.823
C-N: [CH2]C(=N)OC + amino radical ([NH2]) | 3.496
C-H: [CH2]OC(=N)CN + hydrogen atom ([H]) | 4.295
N-H: COC(=[N])CN + hydrogen atom ([H]) | 4.300
C-H: COC(=N)[CH]N + hydrogen atom ([H]) | 3.706
N-H: COC(=N)C[NH] + hydrogen atom ([H]) | 4.337

COC(=N)C[SiH3]:

C-O: methyl radical ([CH3]) + N=C([O])C[SiH3] | 3.361
C-O: methoxy radical (C[O]) + N=[C]C[SiH3] | 4.229
C-C: CO[C]=N + [CH2][SiH3] | 4.025
C-Si: [CH2]C(=N)OC + [SiH3] | 3.516
C-H: [CH2]OC(=N)C[SiH3] + hydrogen atom ([H]) | 4.301
N-H: COC(=[N])C[SiH3] + hydrogen atom ([H]) | 4.268
C-H: COC(=N)[CH][SiH3] + hydrogen atom ([H]) | 4.092
Si-H: COC(=N)C[SiH2] + hydrogen atom ([H]) | 4.014

COC(=N)Cc1ccc(C)cc1:

C-O: methyl radical ([CH3]) + Cc1ccc(CC(=N)[O])cc1 | 3.442
C-O: methoxy radical (C[O]) + Cc1ccc(C[C]=N)cc1 | 4.336
C-C: CO[C]=N + [CH2]c1ccc(C)cc1 | 3.599
C-C: [CH2]C(=N)OC + Cc1cc[c]cc1 | 4.246
C-C: COC(=N)Cc1cc[c]cc1 + methyl radical ([CH3]) | 4.489
C-H: [CH2]OC(=N)Cc1ccc(C)cc1 + hydrogen atom ([H]) | 4.298
N-H: COC(=[N])Cc1ccc(C)cc1 + hydrogen atom ([H]) | 4.313
C-H: COC(=N)[CH]c1ccc(C)cc1 + hydrogen atom ([H]) | 3.778
C-H: COC(=N)Cc1[c]cc(C)cc1 + hydrogen atom ([H]) | 4.888
C-H: COC(=N)Cc1c[c]c(C)cc1 + hydrogen atom ([H]) | 4.883
C-H: [CH2]c1ccc(CC(=N)OC)cc1 + hydrogen atom ([H]) | 3.883

COC(=N)Cc1ccc(OC)cc1:

C-O: methyl radical ([CH3]) + COc1ccc(CC(=N)[O])cc1 | 3.472
C-O: methoxy radical (C[O]) + COc1ccc(C[C]=N)cc1 | 4.335
C-C: CO[C]=N + [CH2]c1ccc(OC)cc1 | 3.594
C-C: [CH2]C(=N)OC + COc1cc[c]cc1 | 4.273
C-O: COC(=N)Cc1cc[c]cc1 + methoxy radical (C[O]) | 4.422
C-O: COC(=N)Cc1ccc([O])cc1 + methyl radical ([CH3]) | 2.821
C-H: [CH2]OC(=N)Cc1ccc(OC)cc1 + hydrogen atom ([H]) | 4.296
N-H: COC(=[N])Cc1ccc(OC)cc1 + hydrogen atom ([H]) | 4.313
C-H: COC(=N)[CH]c1ccc(OC)cc1 + hydrogen atom ([H]) | 3.757
C-H: COC(=N)Cc1[c]cc(OC)cc1 + hydrogen atom ([H]) | 4.884
C-H: COC(=N)Cc1c[c]c(OC)cc1 + hydrogen atom ([H]) | 4.884
C-H: [CH2]Oc1ccc(CC(=N)OC)cc1 + hydrogen atom ([H]) | 4.237